## Enthalpies of homolysis, calculated (isolated molecules, 298.15 K, ±0.5 kcal/mol)

### CC1(CCO)OCCO1

| bond | radicals formed | enthalpy of homolysis (kcal/mol) |
| --- | --- | --- |
| C-C | [CH3] (methyl radical) + OCC[C]1OCCO1 | 87.4 |
| C-C | C[C]1OCCO1 + [CH2]CO | 88.0 |
| C-C | [CH2]C1(C)OCCO1 + [CH2]O | 90.4 |
| C-O | [CH2]CC1(C)OCCO1 + [OH] (hydroxyl radical) | 95.8 |
| C-H | [CH2]C1(CCO)OCCO1 + [H] (hydrogen atom) | 103.5 |
| C-H | CC1([CH]CO)OCCO1 + [H] (hydrogen atom) | 101.6 |
| C-H | CC1(C[CH]O)OCCO1 + [H] (hydrogen atom) | 93.5 |
| O-H | CC1(CC[O])OCCO1 + [H] (hydrogen atom) | 106.7 |
| C-H | CC1(CCO)O[CH]CO1 + [H] (hydrogen atom) | 94.8 |

### NC(=O)c1cc(F)nc(-c2ccccc2)c1

| bond | radicals formed | enthalpy of homolysis (kcal/mol) |
| --- | --- | --- |
| C-N | [NH2] (amino radical) + O=[C]c1cc(F)nc(-c2ccccc2)c1 | 99.8 |
| C-C | N[C]=O + Fc1c[c]cc(-c2ccccc2)n1 | 99.5 |
| C-F | NC(=O)c1c[c]nc(-c2ccccc2)c1 + [F] (fluorine atom) | 125.8 |
| C-C | NC(=O)c1c[c]nc(F)c1 + [c]1ccccc1 (phenyl radical) | 116.3 |
| N-H | [NH]C(=O)c1cc(F)nc(-c2ccccc2)c1 + [H] (hydrogen atom) | 111.3 |
| C-H | NC(=O)c1[c]c(F)nc(-c2ccccc2)c1 + [H] (hydrogen atom) | 113.8 |
| C-H | NC(=O)c1cc(F)nc(-c2[c]cccc2)c1 + [H] (hydrogen atom) | 111.4 |
| C-H | NC(=O)c1cc(F)nc(-c2c[c]ccc2)c1 + [H] (hydrogen atom) | 112.7 |
| C-H | NC(=O)c1cc(F)nc(-c2cc[c]cc2)c1 + [H] (hydrogen atom) | 113.0 |
| C-H | NC(=O)c1[c]c(-c2ccccc2)nc(F)c1 + [H] (hydrogen atom) | 111.8 |

### OCCC1OC1B(O)O

| bond | radicals formed | enthalpy of homolysis (kcal/mol) |
| --- | --- | --- |
| C-O | [OH] (hydroxyl radical) + [CH2]CC1OC1B(O)O | 94.2 |
| C-C | [CH2]O + [CH2]C1OC1B(O)O | 84.3 |
| C-C | [CH2]CO + OB(O)C1[CH]O1 | 96.5 |
| C-B | OCCC1[CH]O1 + O[B]O | 108.7 |
| B-O | O[B]C1OC1CCO + [OH] (hydroxyl radical) | 150.8 |
| O-H | [O]CCC1OC1B(O)O + [H] (hydrogen atom) | 105.3 |
| C-H | O[CH]CC1OC1B(O)O + [H] (hydrogen atom) | 94.3 |
| C-H | OC[CH]C1OC1B(O)O + [H] (hydrogen atom) | 98.0 |
| C-H | OCC[C]1OC1B(O)O + [H] (hydrogen atom) | 101.9 |
| C-H | OCCC1O[C]1B(O)O + [H] (hydrogen atom) | 95.1 |
| O-H | [O]B(O)C1OC1CCO + [H] (hydrogen atom) | 116.2 |

### O=CCOCc1ccccc1

| bond | radicals formed | enthalpy of homolysis (kcal/mol) |
| --- | --- | --- |
| C-C | [CH]=O (formyl radical) + [CH2]OCc1ccccc1 | 78.9 |
| C-O | [CH2]C=O + [O]Cc1ccccc1 | 76.9 |
| C-O | [O]CC=O + [CH2]c1ccccc1 (benzyl radical) | 73.4 |
| C-C | [CH2]OCC=O + [c]1ccccc1 (phenyl radical) | 99.6 |
| C-H | O=[C]COCc1ccccc1 + [H] (hydrogen atom) | 88.6 |
| C-H | O=C[CH]OCc1ccccc1 + [H] (hydrogen atom) | 83.2 |
| C-H | O=CCO[CH]c1ccccc1 + [H] (hydrogen atom) | 84.5 |
| C-H | O=CCOCc1[c]cccc1 + [H] (hydrogen atom) | 112.8 |
| C-H | O=CCOCc1c[c]ccc1 + [H] (hydrogen atom) | 112.8 |
| C-H | O=CCOCc1cc[c]cc1 + [H] (hydrogen atom) | 113.0 |

### NC=CC=CC1CCC1

| bond | radicals formed | enthalpy of homolysis (kcal/mol) |
| --- | --- | --- |
| C-N | [NH2] (amino radical) + [CH]=CC=CC1CCC1 | 103.5 |
| C-C | [CH]=CN + [CH]=CC1CCC1 | 118.2 |
| C-C | [CH]=CC=CN + [CH]1CCC1 | 102.8 |
| N-H | [NH]C=CC=CC1CCC1 + [H] (hydrogen atom) | 80.5 |
| C-H | N[C]=CC=CC1CCC1 + [H] (hydrogen atom) | 107.3 |
| C-H | NC=[C]C=CC1CCC1 + [H] (hydrogen atom) | 104.7 |
| C-H | NC=C[C]=CC1CCC1 + [H] (hydrogen atom) | 99.2 |
| C-H | NC=CC=[C]C1CCC1 + [H] (hydrogen atom) | 109.2 |
| C-H | NC=CC=C[C]1CCC1 + [H] (hydrogen atom) | 78.6 |
| C-H | NC=CC=CC1[CH]CC1 + [H] (hydrogen atom) | 100.6 |
| C-H | NC=CC=CC1C[CH]C1 + [H] (hydrogen atom) | 100.3 |

### CC(C)c1cnc(N)s1

| bond | radicals formed | enthalpy of homolysis (kcal/mol) |
| --- | --- | --- |
| C-C | [CH3] (methyl radical) + C[CH]c1cnc(N)s1 | 73.8 |
| C-C | C[CH]C (isopropyl radical) + Nc1nc[c]s1 | 107.5 |
| C-N | CC(C)c1cn[c]s1 + [NH2] (amino radical) | 104.9 |
| C-H | [CH2]C(C)c1cnc(N)s1 + [H] (hydrogen atom) | 101.9 |
| C-H | C[C](C)c1cnc(N)s1 + [H] (hydrogen atom) | 83.0 |
| C-H | CC(C)c1[c]nc(N)s1 + [H] (hydrogen atom) | 114.2 |
| N-H | CC(C)c1cnc([NH])s1 + [H] (hydrogen atom) | 86.2 |

### O=C1OC([N+](=O)[O-])CC1Cc1ccccc1

| bond | radicals formed | enthalpy of homolysis (kcal/mol) |
| --- | --- | --- |
| C-C | O=C1[CH]CC([N+](=O)[O-])O1 + [CH2]c1ccccc1 (benzyl radical) | 75.0 |
| C-C | [CH2]C1CC([N+](=O)[O-])OC1=O + [c]1ccccc1 (phenyl radical) | 104.8 |
| C-H | O=C1O[C]([N+](=O)[O-])CC1Cc1ccccc1 + [H] (hydrogen atom) | 96.1 |
| C-H | O=C1OC([N+](=O)[O-])[CH]C1Cc1ccccc1 + [H] (hydrogen atom) | 100.1 |
| C-H | O=C1OC([N+](=O)[O-])C[C]1Cc1ccccc1 + [H] (hydrogen atom) | 91.9 |
| C-H | O=C1OC([N+](=O)[O-])CC1[CH]c1ccccc1 + [H] (hydrogen atom) | 90.0 |
| C-H | O=C1OC([N+](=O)[O-])CC1Cc1[c]cccc1 + [H] (hydrogen atom) | 112.2 |
| C-H | O=C1OC([N+](=O)[O-])CC1Cc1c[c]ccc1 + [H] (hydrogen atom) | 112.7 |
| C-H | O=C1OC([N+](=O)[O-])CC1Cc1cc[c]cc1 + [H] (hydrogen atom) | 113.0 |
| C-N | O=C1O[CH]CC1Cc1ccccc1 + O=[N+][O-] | 59.5 |

### COCC1=CCCC1Cc1ccccc1

| bond | radicals formed | enthalpy of homolysis (kcal/mol) |
| --- | --- | --- |
| C-O | [CH3] (methyl radical) + [O]CC1=CCCC1Cc1ccccc1 | 84.3 |
| C-O | C[O] (methoxy radical) + [CH2]C1=CCCC1Cc1ccccc1 | 70.8 |
| C-C | [CH2]OC + [C]1=CCCC1Cc1ccccc1 | 101.9 |
| C-C | COCC1=CCC[CH]1 + [CH2]c1ccccc1 (benzyl radical) | 64.1 |
| C-C | [CH2]C1CCC=C1COC + [c]1ccccc1 (phenyl radical) | 103.6 |
| C-H | [CH2]OCC1=CCCC1Cc1ccccc1 + [H] (hydrogen atom) | 96.1 |
| C-H | CO[CH]C1=CCCC1Cc1ccccc1 + [H] (hydrogen atom) | 81.5 |
| C-H | COCC1=[C]CCC1Cc1ccccc1 + [H] (hydrogen atom) | 113.5 |
| C-H | COCC1=C[CH]CC1Cc1ccccc1 + [H] (hydrogen atom) | 84.4 |
| C-H | COCC1=CC[CH]C1Cc1ccccc1 + [H] (hydrogen atom) | 97.2 |
| C-H | COCC1=CCC[C]1Cc1ccccc1 + [H] (hydrogen atom) | 84.0 |
| C-H | COCC1=CCCC1[CH]c1ccccc1 + [H] (hydrogen atom) | 87.2 |
| C-H | COCC1=CCCC1Cc1[c]cccc1 + [H] (hydrogen atom) | 112.0 |
| C-H | COCC1=CCCC1Cc1c[c]ccc1 + [H] (hydrogen atom) | 112.3 |
| C-H | COCC1=CCCC1Cc1cc[c]cc1 + [H] (hydrogen atom) | 112.7 |